Computed positions (Å), displacements from the relaxed shape (Å), forces (kcal/mol/Å, ±0.2) and work on the way back, half of force times distance (kcal/mol), distorted molecules. Atoms in the order of the SMILES, hydrogens last

## CN(C=O)Cc1ccc([N+](=O)[O-])cc1

atom	x (Å)	y (Å)	z (Å)	dx (Å)	dy (Å)	dz (Å)	Fx (kcal/mol/Å)	Fy (kcal/mol/Å)	Fz (kcal/mol/Å)	work (kcal/mol)
C1	0.872	-2.536	1.257	0.007	-0.035	0.130	-84.5	67.5	-167.7	12.4
N2	0.186	-1.419	1.795	0.050	0.051	-0.035	-38.7	-28.1	12.1	1.9
C3	0.529	-0.947	3.017	-0.069	-0.024	0.037	131.5	-139.6	-96.3	4.6
O4	0.105	-0.018	3.481	0.014	-0.038	-0.074	-95.5	171.5	109.9	8.0
C5	-1.093	-1.006	1.138	-0.048	-0.092	-0.058	179.2	323.5	176.2	24.3
C6	-0.706	-0.036	0.067	-0.012	-0.059	-0.001	-0.3	62.1	-71.4	1.8
C7	-1.059	-0.311	-1.324	-0.075	-0.009	-0.070	-14.1	-113.0	177.8	5.2
C8	-0.567	0.403	-2.243	0.073	-0.156	0.048	69.0	186.5	-161.6	15.9
C9	0.219	1.720	-2.002	0.220	-0.024	-0.028	-82.2	-91.1	64.8	8.9
N10	0.469	2.708	-2.984	0.100	0.049	0.079	-177.0	-334.2	-168.3	23.7
O11	0.094	2.315	-4.202	-0.009	-0.001	0.003	18.8	35.9	60.2	0.0
O12	1.011	3.590	-2.710	0.090	-0.115	0.048	175.5	313.8	74.4	8.4
C13	0.336	2.104	-0.628	0.035	0.004	0.039	65.5	102.3	-181.4	2.2
C14	-0.039	1.283	0.242	0.011	0.052	-0.112	-69.6	-182.1	195.7	16.1
H15	1.702	-2.746	1.691	-0.039	0.034	-0.015	114.7	-35.8	75.9	3.4
H16	0.272	-3.378	0.939	0.031	0.007	-0.050	-6.7	-7.9	15.3	0.5
H17	1.231	-2.096	0.182	0.040	0.050	0.033	-10.1	-29.8	44.5	0.2
H18	1.559	-1.380	3.323	0.062	0.052	-0.032	-30.5	-3.0	1.8	1.1
H19	-1.508	-1.721	0.870	0.151	0.014	0.046	-165.0	-267.0	-106.7	16.8
H20	-1.659	-0.397	2.036	-0.062	-0.015	0.067	24.2	-37.7	-52.6	2.2
H21	-1.444	-1.339	-1.439	0.041	-0.105	0.041	-10.2	20.2	-14.5	1.6
H22	-0.925	0.364	-3.296	-0.069	0.040	0.025	18.9	-12.2	16.7	0.7
H23	0.837	3.063	-0.467	0.045	0.023	0.004	-7.0	-9.9	10.4	0.3
H24	0.192	1.435	1.316	0.024	-0.049	-0.067	-5.6	8.1	-14.8	-0.2

Sum of the work: 159.7 kcal/mol. Energy above the relaxed shape: 149.8 kcal/mol

## COC(=O)C/C(=N/CC(F)F)OC

atom	x (Å)	y (Å)	z (Å)	dx (Å)	dy (Å)	dz (Å)	Fx (kcal/mol/Å)	Fy (kcal/mol/Å)	Fz (kcal/mol/Å)	work (kcal/mol)
C1	2.616	-2.528	-1.945	0.000	0.000	0.000	-0.3	0.4	0.1	0.0
O2	2.057	-2.164	-0.675	0.000	0.000	0.000	0.7	-0.2	-0.2	0.0
C3	1.025	-1.317	-0.748	0.000	0.000	0.000	-0.3	0.1	0.4	0.0
O4	0.568	-0.900	-1.781	0.000	0.000	0.000	-0.2	0.1	-0.5	0.0
C5	0.520	-0.974	0.633	0.000	0.000	0.000	-0.4	0.1	0.1	0.0
C6	-0.451	0.171	0.615	0.000	0.000	0.000	1.9	-0.2	0.1	0.0
N7	-0.040	1.327	0.927	0.000	0.000	0.000	-2.3	-3.0	-1.2	0.0
C8	-1.004	2.406	0.856	0.000	0.000	0.000	9.8	-13.6	2.4	0.0
C9	-0.324	3.683	1.265	0.000	0.000	0.000	114.2	-141.6	12.5	0.0
F10	-1.067	4.605	1.080	0.101	-0.126	0.026	-143.8	179.4	-35.2	19.0
F11	-0.038	3.667	2.591	0.000	0.000	0.000	10.9	-9.5	20.5	0.0
O12	-1.741	-0.033	0.265	0.000	0.000	0.000	-1.3	-0.7	-0.5	0.0
C13	-2.177	-1.337	-0.107	0.000	0.000	0.000	0.0	0.5	1.1	0.0
H14	2.985	-1.643	-2.456	0.000	0.000	0.000	0.0	-0.2	-0.1	0.0
H15	3.427	-3.209	-1.721	0.000	0.000	0.000	0.1	-0.2	0.1	0.0
H16	1.864	-3.010	-2.564	0.000	0.000	0.000	0.0	-0.1	0.1	0.0
H17	0.097	-1.876	1.074	0.000	0.000	0.000	0.1	-0.2	0.2	0.0
H18	1.367	-0.676	1.245	0.000	0.000	0.000	0.0	0.0	0.0	0.0
H19	-1.857	2.242	1.519	0.000	0.000	0.000	-0.4	0.2	0.3	0.0
H20	-1.388	2.528	-0.159	0.000	0.000	0.000	0.3	0.3	-0.5	0.0
H21	0.602	3.871	0.724	0.000	0.000	0.000	11.1	-11.3	1.3	0.0
H22	-3.217	-1.224	-0.390	0.000	0.000	0.000	-0.3	0.0	-0.1	0.0
H23	-1.610	-1.710	-0.956	0.000	0.000	0.000	0.3	-0.2	-0.4	0.0
H24	-2.111	-2.027	0.734	0.000	0.000	0.000	0.0	0.1	-0.4	0.0

Sum of the work: 19.0 kcal/mol. Energy above the relaxed shape: 16.0 kcal/mol

## C#CC/C(C)=C/B(O)O

atom	x (Å)	y (Å)	z (Å)	dx (Å)	dy (Å)	dz (Å)	Fx (kcal/mol/Å)	Fy (kcal/mol/Å)	Fz (kcal/mol/Å)	work (kcal/mol)
C1	1.287	-3.398	-0.243	-0.035	-0.048	0.053	5.0	54.3	-7.3	1.6
C2	1.404	-2.207	-0.393	-0.044	-0.050	0.023	10.1	31.0	4.4	0.9
C3	1.565	-0.704	-0.481	-0.012	0.003	0.074	-10.9	-35.0	-63.4	2.3
C4	0.391	0.004	0.072	-0.021	-0.039	0.015	10.1	6.4	55.4	-0.2
C5	0.273	-0.181	1.591	0.032	-0.011	0.062	-3.8	-61.6	-33.8	0.8
C6	-0.366	0.810	-0.664	-0.009	-0.023	0.048	5.0	5.6	-21.0	0.6
B7	-1.544	1.707	-0.353	0.038	0.004	-0.045	-44.5	4.8	80.6	2.6
O8	-2.254	2.445	-1.285	0.031	0.040	-0.031	16.9	-16.3	10.9	0.2
O9	-2.035	1.750	1.056	-0.020	-0.068	0.076	4.2	23.8	-85.5	4.1
H10	1.146	-4.399	-0.214	-0.069	0.003	-0.018	-6.4	-52.5	3.7	-0.1
H11	1.673	-0.428	-1.579	0.001	0.025	0.031	-2.0	-10.4	27.1	-0.3
H12	2.469	-0.384	-0.021	-0.032	0.008	0.039	17.3	1.7	15.3	0.0
H13	0.122	-1.332	1.711	-0.002	-0.097	-0.022	6.6	44.1	3.0	2.2
H14	-0.615	0.307	1.914	-0.006	-0.064	-0.013	-6.1	11.3	17.4	0.5
H15	1.214	0.073	2.100	0.069	-0.078	0.048	-11.7	3.5	-3.0	0.6
H16	-0.044	0.890	-1.682	0.038	0.031	0.084	4.4	-4.3	-18.6	0.8
H17	-1.938	2.222	-2.166	0.008	-0.066	-0.025	-3.0	5.8	1.7	0.2
H18	-2.773	2.386	0.964	0.007	-0.009	-0.068	8.8	-12.1	13.2	0.4

Sum of the work: 17.2 kcal/mol. Energy above the relaxed shape: 17.9 kcal/mol

## Brc1cccnc1[C@@H]1CO1

atom	x (Å)	y (Å)	z (Å)	dx (Å)	dy (Å)	dz (Å)	Fx (kcal/mol/Å)	Fy (kcal/mol/Å)	Fz (kcal/mol/Å)	work (kcal/mol)
Br1	-2.482	-1.608	-0.719	-0.006	-0.009	0.013	6.7	2.8	-0.3	0.0
C2	-1.264	-0.499	0.244	0.024	-0.011	0.011	-39.5	-1.9	27.2	0.3
C3	-1.699	-0.089	1.520	-0.024	-0.028	0.024	89.6	31.6	-42.3	2.0
C4	-0.817	0.776	2.193	-0.003	0.017	-0.012	-16.1	-19.7	-10.8	0.1
C5	0.383	1.128	1.621	-0.013	0.021	0.004	25.0	2.9	-17.4	0.2
N6	0.791	0.676	0.407	0.021	-0.016	-0.003	-4.9	24.1	31.1	0.3
C7	-0.055	-0.072	-0.266	0.000	0.024	0.024	17.1	-31.8	-49.3	1.0
C8	0.427	-0.534	-1.662	0.010	-0.027	-0.023	-7.0	30.5	35.7	0.9
C9	1.828	-0.454	-1.984	-0.013	-0.014	-0.013	24.3	8.0	9.3	0.3
O10	0.949	0.540	-2.474	0.014	-0.005	-0.016	-11.2	-2.4	0.2	0.1
H11	-2.599	-0.327	1.922	0.030	0.038	0.020	-57.1	-20.9	22.2	1.0
H12	-1.078	1.114	3.162	-0.006	-0.005	-0.028	-3.3	9.8	16.9	0.3
H13	1.081	1.809	2.127	-0.020	0.066	-0.011	-8.6	-10.2	-4.7	0.2
H14	-0.171	-1.232	-2.175	0.035	-0.018	-0.006	-16.5	-12.8	-10.8	0.1
H15	2.247	-1.089	-2.743	0.014	0.024	-0.021	2.0	-6.2	-2.1	0.0
H16	2.490	-0.094	-1.198	-0.032	-0.010	0.012	-0.5	-3.8	-4.9	0.0

Sum of the work: 6.8 kcal/mol. Energy above the relaxed shape: 6.7 kcal/mol

## CC(=O)Oc1ccc(CC(=O)O)s1

atom	x (Å)	y (Å)	z (Å)	dx (Å)	dy (Å)	dz (Å)	Fx (kcal/mol/Å)	Fy (kcal/mol/Å)	Fz (kcal/mol/Å)	work (kcal/mol)
C1	-0.462	4.366	-0.951	0.000	0.000	0.000	-3.1	8.5	1.7	0.0
C2	-0.458	3.194	-0.019	0.000	0.000	0.000	-32.9	67.8	34.2	0.0
O3	-0.870	3.177	1.103	0.000	0.000	0.000	-11.9	9.2	24.5	0.0
O4	0.058	2.205	-0.597	-0.045	0.086	0.050	58.3	-128.8	-56.3	8.3
C5	0.215	0.909	-0.011	0.000	0.000	0.000	-9.2	32.2	1.4	0.0
C6	0.039	0.520	1.283	0.000	0.000	0.000	1.0	-3.1	-0.7	0.0
C7	0.315	-0.872	1.432	0.000	0.000	0.000	-0.1	1.4	0.8	0.0
C8	0.688	-1.490	0.277	0.000	0.000	0.000	-0.5	2.0	0.3	0.0
C9	1.025	-2.937	0.075	0.000	0.000	0.000	0.4	-0.3	-0.5	0.0
C10	-0.064	-3.644	-0.696	0.000	0.000	0.000	-0.5	0.0	1.1	0.0
O11	-0.037	-3.876	-1.874	0.000	0.000	0.000	0.2	0.1	-1.1	0.0
O12	-1.104	-3.970	0.095	0.000	0.000	0.000	0.3	0.1	-0.3	0.0
S13	0.705	-0.382	-1.046	0.000	0.000	0.000	-0.7	7.7	-3.6	0.0
H14	-0.895	5.222	-0.446	0.000	0.000	0.000	0.0	1.1	-0.8	0.0
H15	0.556	4.588	-1.266	0.000	0.000	0.000	0.1	0.3	0.3	0.0
H16	-1.037	4.123	-1.841	0.000	0.000	0.000	-0.5	0.1	-0.3	0.0
H17	-0.270	1.175	2.075	0.000	0.000	0.000	-0.5	1.1	-0.4	0.0
H18	0.234	-1.397	2.373	0.000	0.000	0.000	0.1	0.2	-0.4	0.0
H19	1.950	-3.054	-0.486	0.000	0.000	0.000	-0.2	0.1	0.1	0.0
H20	1.136	-3.403	1.052	0.000	0.000	0.000	-0.2	0.5	-0.4	0.0
H21	-1.768	-4.369	-0.481	0.000	0.000	0.000	0.0	-0.1	0.2	0.0

Sum of the work: 8.3 kcal/mol. Energy above the relaxed shape: 7.5 kcal/mol